# Isomers, calculated (gas phase, 298.15 K, ±0.2 kcal/mol)

## C8H12O3S

isomer                      relative enthalpy (kcal/mol)
C=C[C@@H](OC)S/C=C/CC(=O)O  1.0
C=C[C@@H](OC)S/C=C\CC(=O)O  0.0

## C6H9NO2S

isomer               relative enthalpy (kcal/mol)
NC(=O)C/C=C/C(=O)CS  1.5
NC(=O)C/C=C\C(=O)CS  0.0